Conformers (computed, gas phase, atoms numbered as in the SMILES, hydrogens last, ±0.1 kcal/mol)

C(=C\C1CCC1)/c1cccc(-c2ccncc2)c1:

| conformer | shape | ΔE (kcal/mol) |
| --- | --- | --- |
| 1 | C1-C2-C3-C4 129°; C2-C1-C7-C8 -179°; C10-C11-C12-C13 -38° | 0.00 |
| 2 | C1-C2-C3-C4 127°; C2-C1-C7-C8 12°; C10-C11-C12-C13 -37° | 0.05 |
| 3 | C1-C2-C3-C4 -66°; C2-C1-C7-C8 -163°; C10-C11-C12-C13 -143° | 2.45 |

C(=C/C1CCC1)/c1cccc(C2CC2)c1:

| conformer | shape | ΔE (kcal/mol) |
| --- | --- | --- |
| 1 | C1-C2-C3-C4 145°; C2-C1-C7-C8 -142°; C10-C11-C12-C13 33° | 0.00 |
| 2 | C1-C2-C3-C4 117°; C2-C1-C7-C8 -42°; C10-C11-C12-C13 -52° | 1.13 |
| 3 | C1-C2-C3-C4 -142°; C2-C1-C7-C8 -41°; C10-C11-C12-C13 -146° | 1.32 |
| 4 | C1-C2-C3-C4 -146°; C2-C1-C7-C8 143°; C10-C11-C12-C13 -53° | 1.94 |
| 5 | C1-C2-C3-C4 -154°; C2-C1-C7-C8 156°; C10-C11-C12-C13 -79° | 2.64 |

C(=C/[C@H]1CO1)/c1cccc(C2CC2)c1:

| conformer | shape | ΔE (kcal/mol) |
| --- | --- | --- |
| 1 | C1-C2-C3-C4 -176°; C2-C1-C6-C7 -144°; C9-C10-C11-C12 -143° | 0.00 |
| 2 | C1-C2-C3-C4 177°; C2-C1-C6-C7 -145°; C9-C10-C11-C12 -36° | 0.38 |
| 3 | C1-C2-C3-C4 171°; C2-C1-C6-C7 40°; C9-C10-C11-C12 143° | 0.54 |
| 4 | C1-C2-C3-C4 170°; C2-C1-C6-C7 -139°; C9-C10-C11-C12 140° | 1.25 |
| 5 | C1-C2-C3-C4 169°; C2-C1-C6-C7 -141°; C9-C10-C11-C12 -52° | 1.41 |

C(=C\[C@H]1CO1)/c1cccc(C2CC2)c1:

| conformer | shape | ΔE (kcal/mol) |
| --- | --- | --- |
| 1 | C1-C2-C3-C4 -69°; C2-C1-C6-C7 -10°; C9-C10-C11-C12 36° | 0.00 |
| 2 | C1-C2-C3-C4 -68°; C2-C1-C6-C7 -171°; C9-C10-C11-C12 37° | 0.06 |
| 3 | C1-C2-C3-C4 -69°; C2-C1-C6-C7 -12°; C9-C10-C11-C12 -58° | 0.97 |
| 4 | C1-C2-C3-C4 -71°; C2-C1-C6-C7 164°; C9-C10-C11-C12 -57° | 0.97 |
| 5 | C1-C2-C3-C4 -68°; C2-C1-C6-C7 -172°; C9-C10-C11-C12 -123° | 0.99 |

C(=C/c1cccc([C@H]2CO2)c1)/Oc1ccccc1:

| conformer | shape | ΔE (kcal/mol) |
| --- | --- | --- |
| 1 | C1-C2-C3-C4 175°; C6-C7-C8-C9 -49°; C2-C1-O12-C13 -155°; C1-O12-C13-C14 32° | 0.00 |
| 2 | C1-C2-C3-C4 -174°; C6-C7-C8-C9 134°; C2-C1-O12-C13 156°; C1-O12-C13-C14 -31° | 0.01 |
| 3 | C1-C2-C3-C4 179°; C6-C7-C8-C9 -49°; C2-C1-O12-C13 -157°; C1-O12-C13-C14 -148° | 0.01 |
| 4 | C1-C2-C3-C4 -179°; C6-C7-C8-C9 -48°; C2-C1-O12-C13 155°; C1-O12-C13-C14 150° | 0.02 |
| 5 | C1-C2-C3-C4 4°; C6-C7-C8-C9 129°; C2-C1-O12-C13 155°; C1-O12-C13-C14 149° | 0.12 |

C(=C\c1ccccc1)/Oc1ccccc1:

| conformer | shape | ΔE (kcal/mol) |
| --- | --- | --- |
| 1 | C1-C2-C3-C4 -158°; C2-C1-O9-C10 -150°; C1-O9-C10-C11 -155° | 0.00 |
| 2 | C1-C2-C3-C4 23°; C2-C1-O9-C10 154°; C1-O9-C10-C11 -27° | 0.31 |
| 3 | C1-C2-C3-C4 -18°; C2-C1-O9-C10 -1°; C1-O9-C10-C11 -89° | 0.78 |
| 4 | C1-C2-C3-C4 -15°; C2-C1-O9-C10 -3°; C1-O9-C10-C11 99° | 0.79 |